# Reaction energies, calculated (gas phase, 298.15 K, machine-learned potential, ±0.7 kcal/mol)

{"reaction": "FC(F)C1C=CC2CC=CC21 = FC(F)C1C=CC2=CC=CC21 + hydrogen ([H][H])", "type": "reverse of the hydrogenation of the C=C bond", "delta_h_kcal_per_mol": 29.9, "gibbs_energy_of_reaction_kcal_per_mol": 21.4}
{"reaction": "FC(F)C1C=CC2(Cl)CC=CC12 = FC(F)C1C=CC2=CC=CC21 + hydrogen chloride (Cl)", "type": "reverse of the addition of hydrogen chloride to the C=C bond", "delta_h_kcal_per_mol": 17.7, "gibbs_energy_of_reaction_kcal_per_mol": 6.9}
{"reaction": "FC(F)(Cl)C1C=CC2=CC=CC21 + hydrogen chloride (Cl) = FC(F)C1C=CC2=CC=CC21 + chlorine (ClCl)", "type": "reverse of the chlorination of a saturated carbon", "delta_h_kcal_per_mol": 30.1, "gibbs_energy_of_reaction_kcal_per_mol": 29.3}
{"reaction": "FC(F)C1CC(Br)C2=CC=CC21 = FC(F)C1C=CC2=CC=CC21 + hydrogen bromide (Br)", "type": "reverse of the addition of hydrogen bromide to the C=C bond", "delta_h_kcal_per_mol": 14.3, "gibbs_energy_of_reaction_kcal_per_mol": 3.9}
{"reaction": "FC(F)C1CCC2=CC=CC21 = FC(F)C1C=CC2=CC=CC21 + hydrogen ([H][H])", "type": "reverse of the hydrogenation of the C=C bond", "delta_h_kcal_per_mol": 26.7, "gibbs_energy_of_reaction_kcal_per_mol": 18.3}
{"reaction": "FC(F)C1C=CC2=CC(Br)C(Br)C21 = FC(F)C1C=CC2=CC=CC21 + bromine (BrBr)", "type": "reverse of the addition of bromine to the C=C bond", "delta_h_kcal_per_mol": 29.0, "gibbs_energy_of_reaction_kcal_per_mol": 17.7}
{"reaction": "FC(F)C1(Cl)C=CC2=CC=CC21 + hydrogen chloride (Cl) = FC(F)C1C=CC2=CC=CC21 + chlorine (ClCl)", "type": "reverse of the chlorination of a saturated carbon", "delta_h_kcal_per_mol": 27.9, "gibbs_energy_of_reaction_kcal_per_mol": 27.2}
{"reaction": "FC(Cl)C1C=CC2=CC=CC21 + hydrogen chloride (Cl) = FCC1C=CC2=CC=CC21 + chlorine (ClCl)", "type": "reverse of the chlorination of a saturated carbon", "delta_h_kcal_per_mol": 31.6, "gibbs_energy_of_reaction_kcal_per_mol": 30.9}
{"reaction": "FCC1C=CC2=CC=CC21Cl + hydrogen chloride (Cl) = FCC1C=CC2=CC=CC21 + chlorine (ClCl)", "type": "reverse of the chlorination of a saturated carbon", "delta_h_kcal_per_mol": 27.9, "gibbs_energy_of_reaction_kcal_per_mol": 27.2}
{"reaction": "FCC1C(Br)CC2=CC=CC21 = FCC1C=CC2=CC=CC21 + hydrogen bromide (Br)", "type": "reverse of the addition of hydrogen bromide to the C=C bond", "delta_h_kcal_per_mol": 15.7, "gibbs_energy_of_reaction_kcal_per_mol": 5.1}
{"reaction": "FCC1C=CC2=CCCC21 = FCC1C=CC2=CC=CC21 + hydrogen ([H][H])", "type": "reverse of the hydrogenation of the C=C bond", "delta_h_kcal_per_mol": 27.2, "gibbs_energy_of_reaction_kcal_per_mol": 18.7}
{"reaction": "OC12C=CC(CF)C1C=CC2 = FCC1C=CC2=CC=CC21 + water (O)", "type": "reverse of the addition of water to the C=C bond", "delta_h_kcal_per_mol": 14.5, "gibbs_energy_of_reaction_kcal_per_mol": 2.8}
{"reaction": "FCC1C(Cl)CC2=CC=CC21 = FCC1C=CC2=CC=CC21 + hydrogen chloride (Cl)", "type": "reverse of the addition of hydrogen chloride to the C=C bond", "delta_h_kcal_per_mol": 13.8, "gibbs_energy_of_reaction_kcal_per_mol": 3.3}
{"reaction": "CC1C=CC2=CC=CC21 + fluoromethane (CF) = FCC1C=CC2=CC=CC21 + methane (C)", "type": "reverse of the exchange of groups with methane", "delta_h_kcal_per_mol": -5.8, "gibbs_energy_of_reaction_kcal_per_mol": -4.6}